Computed positions (Å) and forces (kJ/mol/Å, ±0.9), a distorted molecule. Atoms in the order of the SMILES, hydrogens last

**C=CCc1ncccc1F**

Energy above the relaxed shape: 968.4 kJ/mol

{"atoms": ["C", "C", "C", "C", "N", "C", "C", "C", "C", "F", "H", "H", "H", "H", "H", "H", "H", "H"],
 "positions": [[-3.074, 0.41, -1.067], [-1.973, -0.396, -0.72], [-0.733, -0.397, -1.427], [0.447, -0.17, -0.376], [1.053, -1.425, -0.049], [1.951, -1.265, 1.085], [2.188, -0.097, 1.681], [1.445, 1.046, 1.357], [0.868, 1.059, 0.503], [0.123, 1.972, -0.184], [-4.128, 0.216, -0.586], [-2.755, 1.376, -1.434], [-2.193, -1.282, -0.286], [-0.436, -0.94, -2.122], [-0.86, 0.726, -1.99], [2.314, -2.248, 1.113], [3.028, -0.257, 2.198], [1.957, 1.953, 1.739]],
 "forces": [[114.1, -142.6, 268.9], [-425.5, 123.2, -227.7], [82.8, 1175.6, 512.8], [209.3, -512.2, 173.9], [-150.9, 520.4, 58.4], [-286.7, -72.5, -406.0], [-121.9, -279.1, -71.6], [2517.0, 260.7, 3256.3], [-2672.2, -317.3, -3708.6], [55.5, 237.5, 110.1], [223.8, 56.1, -107.7], [-72.6, 15.4, -59.7], [-74.3, -258.2, 190.3], [196.2, -565.4, -544.7], [81.9, -260.4, 93.6], [162.1, -68.8, 140.5], [271.9, 105.5, 283.8], [-110.3, -17.9, 37.2]]}